# Computed conformers of CNc1ncccc1Cl (isolated molecules, atoms numbered as in the SMILES, hydrogens last, ±0.1 kcal/mol)

conformer: shape; ΔE (kcal/mol)
1: C1-N2-C3-N4 11°; 0.00
2: C1-N2-C3-N4 -139°; 5.18